Computed geometry of N#CC/C=C(\CC(=O)O)C1CC1, C9H11NO2 (isolated molecules, Å, at the energy minimum)

Rotational constants (GHz): 1.042, 0.743, 0.513

23
N#CC/C=C(\CC(=O)O)C1CC1 C9H11NO2
H -0.1785 1.5824 -1.9911
C 1.3286 -1.7817 1.1480
O 1.7531 1.5856 -0.2966
H 2.1710 2.8922 1.5111
H 1.6191 -2.1069 2.1348
H -1.0649 1.7932 0.4120
H 0.6362 -2.7134 -0.7380
H -0.5547 0.9493 1.8556
C -0.7482 -0.3402 -1.2184
C -0.3423 1.0686 0.7949
C 1.0187 1.7065 0.6491
C -0.1241 -1.4375 0.9104
H -0.8233 -1.3169 -1.6762
H -0.7706 -1.5672 1.7702
N -3.2574 2.0452 -1.6121
C -2.2572 1.5172 -1.8535
C -0.4415 -0.2511 0.0770
C -0.9780 0.8519 -2.1181
C 0.4538 -2.6879 0.3249
H -0.9677 0.5455 -3.1623
H 0.1505 -3.6284 0.7574
O 1.3166 2.4860 1.7052
H 2.0608 -1.1926 0.6156